Bonds broken and formed, calculated (gas phase, 298.15 K, bond dissociation enthalpies in kJ/mol, ±3 kJ/mol)

C=CC(SC=CCc1ccccc1)C(=C)C + water, O -> benzyl alcohol, OCc1ccccc1 + C=CSC(C=C)C(=C)C
Broken: C-C in C=CC(SC=CCc1ccccc1)C(=C)C 376, O-H in water, O 496
Formed: C-O in benzyl alcohol, OCc1ccccc1 340, C-H in C=CSC(C=C)C(=C)C 465
ΔH = 872 - 805 = 67 kJ/mol